Computed proton affinities of FC(F)(F)OCCl (gas phase, 298.15 K, ±0.019 eV):

ion formed	atom	proton affinity (eV)
FC(F)(F)[OH+]CCl	O	6.728